Computed reaction enthalpies from bond strengths (gas phase, 298.15 K, bond dissociation enthalpies in kcal/mol, ±0.5 kcal/mol):

O=C(OCCO)C(O)S + OO -> O=C(OCC(O)O)C(O)S + O
Broken: C-H in O=C(OCCO)C(O)S 92.1, O-O in OO 50.1
Formed: C-O in O=C(OCC(O)O)C(O)S 95.4, H-O in O 118.6
ΔH = 142.2 - 214.0 = -71.8 kcal/mol

N#CCNC(N)=O + [H][H] -> CNC(N)=O + C#N
Broken: C-C in N#CCNC(N)=O 110.7, H-H in [H][H] 104.1
Formed: C-H in CNC(N)=O 93.9, C-H in C#N 126.3
ΔH = 214.8 - 220.2 = -5.4 kcal/mol

C=C(C)c1ccncc1 + S -> C=C(S)c1ccncc1 + C
Broken: C-C in C=C(C)c1ccncc1 94.2, S-H in S 90.9
Formed: C-S in C=C(S)c1ccncc1 78.5, C-H in C 104.7
ΔH = 185.1 - 183.2 = 1.9 kcal/mol